Enthalpies of homolysis (computed, isolated molecules, 298.15 K, from a machine-learned potential, ±0.4 kcal/mol):

C#CCC=CCCO:

bond  radicals formed                          enthalpy of homolysis (kcal/mol)
C-C   [C]#C + [CH2]C=CCCO                      110.5
C-C   C#C[CH2] + [CH]=CCCO                     90.0
C-C   [CH]=CCC#C + [CH2]CO                     103.2
C-C   C#CCC=C[CH2] + [CH2]O                    73.4
C-O   C#CCC=CC[CH2] + [OH] (hydroxyl radical)  95.6
C-H   [C]#CCC=CCCO + [H] (hydrogen atom)       133.4
C-H   C#C[CH]C=CCCO + [H] (hydrogen atom)      78.8
C-H   C#CC[C]=CCCO + [H] (hydrogen atom)       109.9
C-H   C#CCC=[C]CCO + [H] (hydrogen atom)       108.8
C-H   C#CCC=C[CH]CO + [H] (hydrogen atom)      88.4
C-H   C#CCC=CC[CH]O + [H] (hydrogen atom)      95.2
O-H   C#CCC=CCC[O] + [H] (hydrogen atom)       106.2

CC(F)CCC(N)=O:

bond  radicals formed                          enthalpy of homolysis (kcal/mol)
C-C   [CH3] (methyl radical) + NC(=O)CC[CH]F   93.2
C-F   C[CH]CCC(N)=O + [F] (fluorine atom)      116.8
C-C   C[CH]F + [CH2]CC(N)=O                    92.6
C-C   [CH2]C(C)F + [CH2]C(N)=O                 88.9
C-C   [CH2]CC(C)F + N[C]=O                     88.6
C-N   CC(F)CC[C]=O + [NH2] (amino radical)     99.3
C-H   [CH2]C(F)CCC(N)=O + [H] (hydrogen atom)  103.6
C-H   C[C](F)CCC(N)=O + [H] (hydrogen atom)    98.9
C-H   CC(F)[CH]CC(N)=O + [H] (hydrogen atom)   100.5
C-H   CC(F)C[CH]C(N)=O + [H] (hydrogen atom)   95.0
N-H   CC(F)CCC([NH])=O + [H] (hydrogen atom)   112.4

CCC=NO:

bond  radicals formed                     enthalpy of homolysis (kcal/mol)
C-C   [CH3] (methyl radical) + [CH2]C=NO  75.3
C-C   [CH2]C (ethyl radical) + [CH]=NO    96.5
N-O   CCC=[N] + [OH] (hydroxyl radical)   61.4
C-H   [CH2]CC=NO + [H] (hydrogen atom)    101.8
C-H   C[CH]C=NO + [H] (hydrogen atom)     84.6
C-H   CC[C]=NO + [H] (hydrogen atom)      103.8
O-H   CCC=N[O] + [H] (hydrogen atom)      84.3

CC(O)C(O)F:

bond  radicals formed                       enthalpy of homolysis (kcal/mol)
C-C   [CH3] (methyl radical) + O[CH]C(O)F   89.0
C-O   C[CH]C(O)F + [OH] (hydroxyl radical)  98.6
C-C   C[CH]O + O[CH]F                       90.8
C-O   CC(O)[CH]F + [OH] (hydroxyl radical)  107.4
C-F   CC(O)[CH]O + [F] (fluorine atom)      120.1
C-H   [CH2]C(O)C(O)F + [H] (hydrogen atom)  103.1
C-H   C[C](O)C(O)F + [H] (hydrogen atom)    96.6
O-H   CC([O])C(O)F + [H] (hydrogen atom)    108.4
C-H   CC(O)[C](O)F + [H] (hydrogen atom)    100.7
O-H   CC(O)C([O])F + [H] (hydrogen atom)    106.0

C=Cc1ccnc(O)n1:

bond  radicals formed                          enthalpy of homolysis (kcal/mol)
C-C   [CH]=C (vinyl radical) + Oc1n[c]ccn1     113.0
C-O   C=Cc1ccn[c]n1 + [OH] (hydroxyl radical)  117.9
C-H   [CH]=Cc1ccnc(O)n1 + [H] (hydrogen atom)  111.8
C-H   C=[C]c1ccnc(O)n1 + [H] (hydrogen atom)   111.4
C-H   C=Cc1[c]cnc(O)n1 + [H] (hydrogen atom)   115.8
C-H   C=Cc1c[c]nc(O)n1 + [H] (hydrogen atom)   107.5
O-H   C=Cc1ccnc([O])n1 + [H] (hydrogen atom)   104.1

Sc1ncon1:

bond  radicals formed                      enthalpy of homolysis (kcal/mol)
C-S   [SH] (sulfanyl radical) + [c]1ncon1  94.1
S-H   [S]c1ncon1 + [H] (hydrogen atom)     86.8
C-H   Sc1n[c]on1 + [H] (hydrogen atom)     119.2